## Calculated conformers (isolated molecules, atoms numbered as in the SMILES, hydrogens last, from a machine-learned potential, ±0.004 eV)

### CS[C@H](CC=O)Cc1ccccc1

conformer,shape,energy above the lowest (eV)
1,C1-S2-C3-C4 -146°; S2-C3-C4-C5 164°; C3-C4-C5-O6 -6°; S2-C3-C7-C8 -64°; C3-C7-C8-C9 102°,0.000
2,C1-S2-C3-C4 51°; S2-C3-C4-C5 50°; C3-C4-C5-O6 -130°; S2-C3-C7-C8 -172°; C3-C7-C8-C9 -102°,0.019
3,C1-S2-C3-C4 -139°; S2-C3-C4-C5 76°; C3-C4-C5-O6 15°; S2-C3-C7-C8 -63°; C3-C7-C8-C9 -79°,0.020
4,C1-S2-C3-C4 -73°; S2-C3-C4-C5 171°; C3-C4-C5-O6 -5°; S2-C3-C7-C8 75°; C3-C7-C8-C9 -81°,0.036
5,C1-S2-C3-C4 -163°; S2-C3-C4-C5 65°; C3-C4-C5-O6 -145°; S2-C3-C7-C8 -172°; C3-C7-C8-C9 -103°,0.040

### CN(C)[C@H](/N=N/[C@H]1CCCCN1)C1(F)CC1

conformer,shape,energy above the lowest (eV)
1,C1-N2-C4-N5 -66°; N2-C4-N5-N6 115°; N5-N6-C7-C8 103°; N2-C4-C13-F14 -55°; N6 on C7 equatorial,0.000
2,C1-N2-C4-N5 -65°; N2-C4-N5-N6 119°; N5-N6-C7-C8 -97°; N2-C4-C13-F14 -54°; N6 on C7 equatorial,0.003
3,C1-N2-C4-N5 175°; N2-C4-N5-N6 139°; N5-N6-C7-C8 -99°; N2-C4-C13-F14 49°; N6 on C7 equatorial,0.037
4,C1-N2-C4-N5 -70°; N2-C4-N5-N6 -1°; N5-N6-C7-C8 -102°; N2-C4-C13-F14 -50°; N6 on C7 equatorial,0.087
5,C1-N2-C4-N5 170°; N2-C4-N5-N6 -21°; N5-N6-C7-C8 -100°; N2-C4-C13-F14 -86°; N6 on C7 equatorial,0.157